## Heats of reaction, computed (isolated molecules, 298.15 K, ±2 kJ/mol)

reaction                                                              type                                reaction enthalpy (kJ/mol)  Gibbs energy of reaction (kJ/mol)
FCCCCCS + chlorine, ClCl ⇌ FC(Cl)CCCCS + hydrogen chloride, Cl        chlorination of a saturated carbon  -131.8                      -128.1
FCCCCCS + methane, C ⇌ CCCF + CCCS                                    exchange of groups with methane     10.5                        2.7
FCCCCCS + methane, C ⇌ CCCCCF + methanethiol, CS                      exchange of groups with methane     15.0                        7.0
FCCCCCS + chlorine, ClCl ⇌ FCCCCC(S)Cl + hydrogen chloride, Cl        chlorination of a saturated carbon  -120.4                      -116.6
N#CCCCCCCN + chlorine, ClCl ⇌ N#CCCC(Cl)CCCN + hydrogen chloride, Cl  chlorination of a saturated carbon  -133.6                      -128.1
N#CCCCCCCN + water, O ⇌ NCCCCCCC(N)=O                                 addition of water to the C≡N bond   -68.5                       -21.0
N#CCCCCCCN + chlorine, ClCl ⇌ N#CCC(Cl)CCCCN + hydrogen chloride, Cl  chlorination of a saturated carbon  -126.1                      -120.2
N#CCCCCCCN + methane, C ⇌ CCCCC#N + CCCN                              exchange of groups with methane     10.3                        0.2